Loss of water by substituent, calculated (gas phase, 298.15 K, from a machine-learned potential, ±0.03 eV)

substituent     molecule                       product                          reaction enthalpy (eV)
mercapto        N#CC(O)(CS)C(F)(F)F            N#CC(=CS)C(F)(F)F + O            0.156
4-aminophenyl   N#CC(O)(Cc1ccc(N)cc1)C(F)(F)F  N#CC(=Cc1ccc(N)cc1)C(F)(F)F + O  0.176
cyclobutyl      N#CC(O)(CC1CCC1)C(F)(F)F       N#CC(=CC1CCC1)C(F)(F)F + O       0.264
fluoromethyl    N#CC(O)(CCF)C(F)(F)F           N#CC(=CCF)C(F)(F)F + O           0.444
H               CC(O)(C#N)C(F)(F)F             C=C(C#N)C(F)(F)F + O             0.493
methylsulfonyl  CS(=O)(=O)CC(O)(C#N)C(F)(F)F   CS(=O)(=O)C=C(C#N)C(F)(F)F + O   0.773